**Calculated electron affinities of radicals (isolated molecules, 298.15 K, from a machine-learned potential, ±0.02 eV)**

| radical | anion | electron affinity (eV) |
| --- | --- | --- |
| [CH2]C(=O)C=CC#CC | [CH2-]C(=O)C=CC#CC | 2.151 |